Computed deprotonation enthalpies (gas phase, 298.15 K, ±0.02 eV)

**C=CNC(C=C)C(=C)C**

ion formed: atom; deprotonation enthalpy (eV)
C=C[N-]C(C=C)C(=C)C: N; 15.812

**C=CNC(C=C)C(C)=O**

C=CN[C-](C=C)C(C)=O: C; 15.050
C=CNC(C=C)C([CH2-])=O: C; 15.470
C=C[N-]C(C=C)C(C)=O: N; 15.588

**C=CNC(C=C)C(C)C**

C=C[N-]C(C=C)C(C)C: N; 15.866

**C=CNC(C=C)C(F)F**

C=C[N-]C(C=C)C(F)F: N; 15.571

**C=CNC(C=C)C1CC1**

C=C[N-]C(C=C)C1CC1: N; 15.845

**C=CNC(C=C)C1CO1**

C=C[N-]C(C=C)C1CO1: N; 15.807

**C=CNC(C=C)CC**

C=C[N-]C(C=C)CC: N; 15.911

**C=CNC(C=C)CF**

C=C[N-]C(C=C)CF: N; 15.703

**C=CNC(C=C)CN**

C=C[N-]C(C=C)CN: N; 15.804
C=CNC(C=C)C[NH-]: N; 16.583

**C=CNC(C=C)OC**

C=C[N-]C(C=C)OC: N; 15.768

**C=CNC(C=C)S(C)=O**

C=C[N-]C(C=C)S(C)=O: N; 15.302
C=CN[C-](C=C)S(C)=O: C; 15.447
C=CNC(C=C)S([CH2-])=O: C; 15.949

**C=CNC(C=C)[N+](=O)[O-]**

C=CN[C-](C=C)[N+](=O)[O-]: C; 14.733